Computed electron affinities of radicals (gas phase, 298.15 K, from a machine-learned potential, ±2 kJ/mol)

| radical | anion | electron affinity (kJ/mol) |
| --- | --- | --- |
| [C]#CC(CS)CCOC(C)=O | [C-]#CC(CS)CCOC(C)=O | 330 |
| C#CC(C[S])CCOC(C)=O | C#CC(C[S-])CCOC(C)=O | 234 |
| C#CC(CS)CCOC([CH2])=O | C#CC(CS)CCOC([CH2-])=O | 197 |